Computed vibrations (isolated molecules, harmonic):

CO[C@H]1C[C@@H]2CC[C@@H](Cl)C[C@H]2C1, C10H17ClO

Vibrational wavenumbers, cm⁻¹: 30, 94, 117, 155, 184, 209, 239, 278, 306, 328, 337, 400, 434, 473, 499, 514, 588, 655, 778, 799, 833, 864, 880, 927, 936, 958, 993, 1001, 1032, 1069, 1085, 1106, 1111, 1132, 1140, 1156, 1174, 1184, 1189, 1202, 1248, 1254, 1258, 1273, 1299, 1304, 1318, 1327, 1337, 1352, 1361, 1379, 1386, 1399, 1410, 1411, 1480, 1482, 1488, 1495, 1496, 1501, 1504, 1518, 2976, 2995, 2997, 3002, 3018, 3034, 3037, 3040, 3052, 3054, 3069, 3077, 3092, 3103, 3104, 3112, 3139
Zero-point energy: 679.3 kJ/mol
Entropy at 298.15 K (vibrations below 60 cm^-1 counted as 60): 442.5 J/(mol K)
Rotational constants (GHz): 2.248, 0.360, 0.328

CO[C@H]1C[C@H]2CC[C@@H](NC[C@H](N)c3cnn[nH]3)C[C@@H]2C1, C14H25N5O

Vibrational wavenumbers, cm⁻¹: 13, 23, 35, 61, 81, 94, 123, 141, 159, 168, 206, 226, 234, 264, 277, 284, 302, 330, 336, 366, 407, 416, 438, 495, 498, 509, 550, 600, 666, 675, 687, 717, 744, 788, 803, 815, 822, 838, 851, 856, 869, 912, 935, 942, 955, 958, 982, 994, 1001, 1019, 1051, 1062, 1072, 1080, 1093, 1104, 1116, 1119, 1126, 1130, 1133, 1149, 1158, 1176, 1188, 1196, 1203, 1207, 1232, 1238, 1248, 1266, 1269, 1285, 1292, 1307, 1324, 1331, 1335, 1342, 1349, 1362, 1368, 1375, 1386, 1390, 1397, 1404, 1409, 1412, 1422, 1462, 1477, 1479, 1483, 1488, 1491, 1496, 1502, 1506, 1512, 1518, 1612, 1652, 2952, 2954, 2974, 2995, 3000, 3011, 3014, 3032, 3036, 3040, 3041, 3054, 3056, 3059, 3074, 3081, 3088, 3102, 3113, 3140, 3276, 3487, 3494, 3556, 3594
Zero-point energy: 1049.6 kJ/mol
Entropy at 298.15 K (vibrations below 60 cm^-1 counted as 60): 585.7 J/(mol K)
Rotational constants (GHz): 0.480, 0.205, 0.172

CO[C@H]1C[C@@H]2CC[C@H](NC[C@@H](N)c3cnn[nH]3)C[C@@H]2C1, C14H25N5O

Vibrational wavenumbers, cm⁻¹: 13, 18, 28, 49, 63, 101, 121, 129, 171, 180, 187, 200, 212, 230, 262, 290, 293, 317, 340, 382, 419, 436, 455, 470, 485, 529, 549, 618, 632, 646, 683, 700, 718, 743, 790, 819, 830, 852, 855, 889, 898, 904, 923, 946, 962, 978, 994, 1000, 1032, 1039, 1055, 1059, 1064, 1075, 1078, 1087, 1108, 1118, 1128, 1130, 1146, 1162, 1173, 1179, 1187, 1199, 1204, 1216, 1241, 1248, 1251, 1258, 1274, 1288, 1299, 1300, 1311, 1324, 1330, 1339, 1347, 1362, 1373, 1374, 1381, 1395, 1399, 1402, 1405, 1406, 1416, 1472, 1478, 1482, 1489, 1490, 1495, 1502, 1509, 1513, 1518, 1519, 1614, 1660, 2910, 2954, 2993, 2996, 3014, 3018, 3028, 3029, 3035, 3037, 3047, 3051, 3060, 3062, 3064, 3069, 3084, 3096, 3117, 3137, 3276, 3491, 3500, 3585, 3653
Zero-point energy: 1049.8 kJ/mol
Entropy at 298.15 K (vibrations below 60 cm^-1 counted as 60): 592.7 J/(mol K)
Rotational constants (GHz): 0.711, 0.129, 0.115